Calculated enthalpies of isomers of C14H22ClN5O3S (isolated molecules, 298.15 K, ±0.3 kcal/mol)

{"isomer": "N[C@H]1O[C@H](C=O)[C@]2(Cl)C[C@H](S)C[C@@H](N/C=N\\O)[C@]12C/N=N/C1CC1", "delta_h_relative_to_the_lowest_isomer_listed_kcal_per_mol": 0.0}
{"isomer": "N[C@H]1O[C@H](C=O)[C@@]2(Cl)C[C@@H](S)C[C@@H](N/C=N/O)[C@@]12C/N=N/C1CC1", "delta_h_relative_to_the_lowest_isomer_listed_kcal_per_mol": 4.8}
{"isomer": "N[C@H]1O[C@H](C=O)[C@]2(Cl)C[C@H](S)C[C@H](N/C=N/O)[C@]12C/N=N\\C1CC1", "delta_h_relative_to_the_lowest_isomer_listed_kcal_per_mol": 9.1}